Enthalpies of isomers of C6H7F3O3, computed (isolated molecules, 298.15 K, ±0.2 kcal/mol)

isomer: enthalpy above the lowest of these (kcal/mol)
O=C1[C@H](OC(F)(F)F)CC[C@H]1O: 0.0
O=C1[C@H](O)CC[C@@H]1OC(F)(F)F: 0.3